## Deprotonation enthalpies of CC(=O)N(C)CCN, computed (gas phase, 298.15 K, from a machine-learned potential, ±1.9 kJ/mol)

ion formed: atom, deprotonation enthalpy (kJ/mol)
[CH2-]C(=O)N(C)CCN: C, 1557.1
CC(=O)N(C)CC[NH-]: N, 1614.2